Computed reaction enthalpies from bond strengths (isolated molecules, 298.15 K, bond dissociation enthalpies in kJ/mol, machine-learned potential, ±2 kJ/mol):

CC(C)C1CNCCO1 + ClCl -> CC(C)C1CN(Cl)CCO1 + Cl
Broken: N-H in CC(C)C1CNCCO1 395.8, Cl-Cl in ClCl 242.0
Formed: N-Cl in CC(C)C1CN(Cl)CCO1 245.1, H-Cl in Cl 431.1
ΔH = 637.8 - 676.2 = -38.4 kJ/mol